Computed isomers of C2H2ClF3 (gas phase, 298.15 K, ±0.3 kcal/mol)

isomer: ΔH relative to the lowest isomer listed (kcal/mol)
FC(F)(F)CCl: 0.0
FC(F)[C@H](F)Cl: 15.0